**Bond dissociation enthalpies, computed (isolated molecules, 298.15 K, ±0.6 kcal/mol)**

C#CCC(OC)(OC)c1ccc(C#N)cc1

bond: radicals formed | bond dissociation enthalpy (kcal/mol)
- C-C: C#C[CH2] + CO[C](OC)c1ccc(C#N)cc1 | 66.5
- C-O: C#CC[C](OC)c1ccc(C#N)cc1 + C[O] (methoxy radical) | 79.9
- C-O: C#CCC([O])(OC)c1ccc(C#N)cc1 + [CH3] (methyl radical) | 85.5
- C-H: C#C[CH]C(OC)(OC)c1ccc(C#N)cc1 + [H] (hydrogen atom) | 90.5
- C-H: C#CCC(O[CH2])(OC)c1ccc(C#N)cc1 + [H] (hydrogen atom) | 97.6
- C-C: C#CC[C](OC)OC + N#Cc1cc[c]cc1 | 102.4
- C-H: C#CCC(OC)(OC)c1c[c]c(C#N)cc1 + [H] (hydrogen atom) | 114.3
- C-H: C#CCC(OC)(OC)c1[c]cc(C#N)cc1 + [H] (hydrogen atom) | 114.6
- C-C: [C]#C + [CH2]C(OC)(OC)c1ccc(C#N)cc1 | 126.1
- C-H: [C]#CCC(OC)(OC)c1ccc(C#N)cc1 + [H] (hydrogen atom) | 133.6
- C-C: C#CCC(OC)(OC)c1cc[c]cc1 + [C]#N | 134.2

C#CCC(OC)OC

- C-C: C#C[CH2] + CO[CH]OC | 77.4
- C-O: C#CCC([O])OC + [CH3] (methyl radical) | 83.6
- C-O: C#CC[CH]OC + C[O] (methoxy radical) | 89.2
- C-H: C#C[CH]C(OC)OC + [H] (hydrogen atom) | 90.4
- C-H: C#CCC(O[CH2])OC + [H] (hydrogen atom) | 96.7
- C-H: C#CC[C](OC)OC + [H] (hydrogen atom) | 96.9
- C-C: [C]#C + [CH2]C(OC)OC | 125.7
- C-H: [C]#CCC(OC)OC + [H] (hydrogen atom) | 133.5

C#CCCC(OC)(OC)OC(C)=O

- C-C: C#C[CH2] + [CH2]C(OC)(OC)OC(C)=O | 80.0
- C-O: C#CCCC([O])(OC)OC(C)=O + [CH3] (methyl radical) | 85.5
- C-H: C#C[CH]CC(OC)(OC)OC(C)=O + [H] (hydrogen atom) | 88.9
- C-O: C#CCC[C](OC)OC + CC([O])=O | 90.2
- C-C: C#CC[CH2] + CO[C](OC)OC(C)=O | 90.4
- C-O: C#CCC[C](OC)OC(C)=O + C[O] (methoxy radical) | 90.9
- C-C: C#CCCC(OC)(OC)O[C]=O + [CH3] (methyl radical) | 91.8
- C-H: C#CCCC(O[CH2])(OC)OC(C)=O + [H] (hydrogen atom) | 97.4
- C-O: C#CCCC([O])(OC)OC + C[C]=O (acetyl radical) | 98.6
- C-H: C#CCCC(OC)(OC)OC([CH2])=O + [H] (hydrogen atom) | 99.3
- C-H: C#CC[CH]C(OC)(OC)OC(C)=O + [H] (hydrogen atom) | 101.4
- C-C: [C]#C + [CH2]CC(OC)(OC)OC(C)=O | 125.3
- C-H: [C]#CCCC(OC)(OC)OC(C)=O + [H] (hydrogen atom) | 133.2

C#CCCC(OC)(OC)c1ccccc1

- C-C: C#C[CH2] + [CH2]C(OC)(OC)c1ccccc1 | 80.5
- C-O: C#CCC[C](OC)c1ccccc1 + C[O] (methoxy radical) | 80.8
- C-C: C#CC[CH2] + CO[C](OC)c1ccccc1 | 81.1
- C-O: C#CCCC([O])(OC)c1ccccc1 + [CH3] (methyl radical) | 84.3
- C-H: C#C[CH]CC(OC)(OC)c1ccccc1 + [H] (hydrogen atom) | 88.9
- C-H: C#CCCC(O[CH2])(OC)c1ccccc1 + [H] (hydrogen atom) | 97.3
- C-H: C#CC[CH]C(OC)(OC)c1ccccc1 + [H] (hydrogen atom) | 100.5
- C-C: C#CCC[C](OC)OC + [c]1ccccc1 (phenyl radical) | 100.7
- C-H: C#CCCC(OC)(OC)c1c[c]ccc1 + [H] (hydrogen atom) | 112.7
- C-H: C#CCCC(OC)(OC)c1cc[c]cc1 + [H] (hydrogen atom) | 112.9
- C-H: C#CCCC(OC)(OC)c1[c]cccc1 + [H] (hydrogen atom) | 113.0
- C-C: [C]#C + [CH2]CC(OC)(OC)c1ccccc1 | 125.4
- C-H: [C]#CCCC(OC)(OC)c1ccccc1 + [H] (hydrogen atom) | 133.2